Enthalpies of isomers (calculated, isolated molecules, 298.15 K)

C12H23BO4 (±0.3 kcal/mol):

| isomer | enthalpy above the lowest of these (kcal/mol) |
| --- | --- |
| OB(O)[C@H]1CCO[C@H]([C@H](O)C2CCCC2)CC1 | 0.5 |
| OB(O)[C@H]1CCO[C@@H]([C@@H](O)C2CCCC2)CC1 | 0.0 |
| OB(O)[C@H]1CCO[C@@H]([C@H](O)C2CCCC2)CC1 | 0.2 |
| OB(O)[C@H]1CCO[C@H]([C@@H](O)C2CCCC2)CC1 | 0.5 |

C6H9FO2 (±0.19 kcal/mol):

| isomer | enthalpy above the lowest of these (kcal/mol) |
| --- | --- |
| CC(=O)O[C@H]1CC[C@@H]1F | 0.0 |
| CC(=O)O[C@H]1CC[C@H]1F | 2.7 |

C11H12O4S (±0.7 kcal/mol):

| isomer | enthalpy above the lowest of these (kcal/mol) |
| --- | --- |
| CS(=O)(=O)/C=C/C(=O)COc1ccccc1 | 46.7 |
| CS(=O)(=O)C/C=C/c1cccc(C(=O)O)c1 | 9.1 |
| CS(=O)(=O)[C@H]1C[C@H](c2ccccc2)C(=O)O1 | 9.6 |
| CC(=O)OCC(=S)OCOc1ccccc1 | 21.3 |
| C=Cc1cc(C(=O)OC)cc(S(C)(=O)=O)c1 | 22.8 |
| CC(=O)OCC(=O)SCOc1ccccc1 | 14.1 |
| C[S@](=O)/C=C/C(=O)OCOc1ccccc1 | 44.8 |
| C=CCOC(=O)c1cccc(S(C)(=O)=O)c1 | 26.2 |
| COC(=O)c1cccc(C(=O)OCSC)c1 | 0.0 |
| CS(=O)(=O)[C@H]1C[C@H](c2ccccc2)OC1=O | 8.1 |
| C=C[C@H](OC(=O)COC(C)=O)c1cccs1 | 18.9 |
| CS(=O)(=O)/C=C/C(=O)OCc1ccccc1 | 28.5 |

C6H10OS (±0.18 kcal/mol):

| isomer | enthalpy above the lowest of these (kcal/mol) |
| --- | --- |
| CC/C=C/C(=O)CS | 0.0 |
| CC/C=C\C(=O)CS | 2.0 |

C13H19BrN2O2 (±0.3 kcal/mol):

| isomer | enthalpy above the lowest of these (kcal/mol) |
| --- | --- |
| OCCc1cncc(CN[C@H]2OCCC[C@@H]2Br)c1 | 0.0 |
| OCCc1cncc(CN[C@H]2OCCC[C@H]2Br)c1 | 0.4 |

C9H9NOSi (±0.2 kcal/mol):

| isomer | enthalpy above the lowest of these (kcal/mol) |
| --- | --- |
| N#Cc1ccc([C@H]2O[C@H]2[SiH3])cc1 | 1.2 |
| N#Cc1ccc([C@H]2O[C@@H]2[SiH3])cc1 | 0.0 |